Tautomeric equilibria (computed, isolated molecules, 298.15 K, ±0.5 kcal/mol):

{"tautomer_a": "CC(O)=NCC(C)CS", "tautomer_b": "CC(=O)NCC(C)CS", "delta_h_a_to_b_kcal_per_mol": -14.0, "delta_g_a_to_b_kcal_per_mol": -13.5}
{"tautomer_a": "C=C(O)NCC(C)CS", "tautomer_b": "CC(=O)NCC(C)CS", "delta_h_a_to_b_kcal_per_mol": -26.5, "delta_g_a_to_b_kcal_per_mol": -26.3}
{"tautomer_a": "C=C(O)OCC(N)CC(N)=O", "tautomer_b": "CC(=O)OCC(N)CC(N)=O", "delta_h_a_to_b_kcal_per_mol": -24.8, "delta_g_a_to_b_kcal_per_mol": -25.8}
{"tautomer_a": "C=C(O)OCC(N)C=C(N)O", "tautomer_b": "CC(=O)OCC(N)CC(N)=O", "delta_h_a_to_b_kcal_per_mol": -48.6, "delta_g_a_to_b_kcal_per_mol": -49.3}
{"tautomer_a": "CC(=O)OCC(N)CC(=N)O", "tautomer_b": "CC(=O)OCC(N)CC(N)=O", "delta_h_a_to_b_kcal_per_mol": -13.8, "delta_g_a_to_b_kcal_per_mol": -13.4}
{"tautomer_a": "CC(=O)OCC(N)C=C(N)O", "tautomer_b": "CC(=O)OCC(N)CC(N)=O", "delta_h_a_to_b_kcal_per_mol": -19.9, "delta_g_a_to_b_kcal_per_mol": -20.3}
{"tautomer_a": "C=C(O)NCN=C(O)Cc1ccccc1", "tautomer_b": "CC(=O)NCNC(=O)Cc1ccccc1", "delta_h_a_to_b_kcal_per_mol": -40.3, "delta_g_a_to_b_kcal_per_mol": -41.1}
{"tautomer_a": "CC(O)=NCNC(=O)Cc1ccccc1", "tautomer_b": "CC(=O)NCNC(=O)Cc1ccccc1", "delta_h_a_to_b_kcal_per_mol": -11.2, "delta_g_a_to_b_kcal_per_mol": -11.8}
{"tautomer_a": "CC(=O)NCN=C(O)Cc1ccccc1", "tautomer_b": "CC(=O)NCNC(=O)Cc1ccccc1", "delta_h_a_to_b_kcal_per_mol": -12.4, "delta_g_a_to_b_kcal_per_mol": -12.8}
{"tautomer_a": "CC(O)=NCN=C(O)Cc1ccccc1", "tautomer_b": "CC(=O)NCNC(=O)Cc1ccccc1", "delta_h_a_to_b_kcal_per_mol": -27.8, "delta_g_a_to_b_kcal_per_mol": -28.4}
{"tautomer_a": "OC(=CC1CC1)SCF", "tautomer_b": "O=C(CC1CC1)SCF", "delta_h_a_to_b_kcal_per_mol": -15.4, "delta_g_a_to_b_kcal_per_mol": -15.3}
{"tautomer_a": "C=C(O)C1COC(=[N+]([O-])O)C1", "tautomer_b": "CC(=O)C1COC([N+](=O)[O-])C1", "delta_h_a_to_b_kcal_per_mol": -25.9, "delta_g_a_to_b_kcal_per_mol": -26.4}
{"tautomer_a": "CC(O)=C1C=C([NH+]([O-])O)OC1", "tautomer_b": "CC(=O)C1COC([N+](=O)[O-])C1", "delta_h_a_to_b_kcal_per_mol": -42.9, "delta_g_a_to_b_kcal_per_mol": -42.3}
{"tautomer_a": "C=C(O)C1C=C([NH+]([O-])O)OC1", "tautomer_b": "CC(=O)C1COC([N+](=O)[O-])C1", "delta_h_a_to_b_kcal_per_mol": -49.2, "delta_g_a_to_b_kcal_per_mol": -49.1}
{"tautomer_a": "CC(O)=C1COC(=[N+]([O-])O)C1", "tautomer_b": "CC(=O)C1COC([N+](=O)[O-])C1", "delta_h_a_to_b_kcal_per_mol": -25.4, "delta_g_a_to_b_kcal_per_mol": -24.9}
{"tautomer_a": "N=C(N)C(O)OCS", "tautomer_b": "NC(N)C(=O)OCS", "delta_h_a_to_b_kcal_per_mol": -7.6, "delta_g_a_to_b_kcal_per_mol": -7.8}
{"tautomer_a": "NC(N)=C(O)OCS", "tautomer_b": "NC(N)C(=O)OCS", "delta_h_a_to_b_kcal_per_mol": -21.9, "delta_g_a_to_b_kcal_per_mol": -21.7}
{"tautomer_a": "OC(F)=CC1CCC1", "tautomer_b": "O=C(F)CC1CCC1", "delta_h_a_to_b_kcal_per_mol": -23.8, "delta_g_a_to_b_kcal_per_mol": -23.3}
{"tautomer_a": "C=C(O)Oc1ccncc1OC", "tautomer_b": "COc1cnccc1OC(C)=O", "delta_h_a_to_b_kcal_per_mol": -25.3, "delta_g_a_to_b_kcal_per_mol": -25.8}